Electron affinities of radicals (calculated, isolated molecules, 298.15 K, ±0.02 eV):

radical: anion | electron affinity (eV)
ClC1=CC2=C(CCS2)[N]1: Clc1cc2c([n-]1)CCS2 | 2.252
ClC1=C[N]C=C1: Clc1cc[n-]c1 | 2.506
Clc1ccc2cnc3c(c2c1)CC3COC1=C[N]C=C1: Clc1ccc2cnc3c(c2c1)CC3COc1cc[n-]c1 | 2.172
Clc1ccc2csnc2c1[N]Cc1ncnc2ccccc12: Clc1ccc2csnc2c1[N-]Cc1ncnc2ccccc12 | 2.319
Clc1cnc(CC2=C[N]C3=C2COCC3)nn1: Clc1cnc(Cc2c[n-]c3c2COCC3)nn1 | 2.415
ClC1=CN=C(Cl)[N]1: Clc1cnc(Cl)[n-]1 | 3.150
ClC1=CN=N[N]1: Clc1cnn[n-]1 | 3.682